# Vibrations (calculated, gas phase, harmonic)

## CC(C)(C)[C@H]1C[C@@H](c2ccccc2)CO1, C14H20O

Vibrational wavenumbers, cm⁻¹: 22, 39, 57, 126, 151, 193, 212, 237, 253, 266, 277, 296, 338, 348, 365, 387, 410, 457, 532, 540, 565, 611, 626, 714, 751, 764, 777, 792, 863, 873, 931, 949, 953, 954, 960, 964, 991, 1002, 1006, 1012, 1019, 1034, 1050, 1063, 1083, 1088, 1108, 1125, 1172, 1196, 1201, 1227, 1236, 1258, 1266, 1278, 1298, 1314, 1319, 1352, 1356, 1387, 1391, 1397, 1400, 1406, 1431, 1483, 1488, 1492, 1495, 1500, 1512, 1513, 1518, 1529, 1532, 1631, 1653, 2945, 2994, 3025, 3028, 3036, 3070, 3076, 3098, 3101, 3105, 3109, 3120, 3122, 3125, 3127, 3168, 3174, 3185, 3194, 3206
Zero-point energy: 195.0 kcal/mol
Entropy at 298.15 K (vibrations below 60 cm^-1 counted as 60): 493.3 J/(mol K)
Rotational constants (GHz): 1.316, 0.332, 0.315

## C#CC[C@H]1CC[C@H](C(=O)OC)C1=O, C10H12O3

Vibrational wavenumbers, cm⁻¹: 24, 40, 63, 98, 102, 154, 169, 208, 231, 245, 310, 327, 333, 383, 443, 515, 555, 604, 643, 658, 670, 693, 767, 810, 866, 900, 907, 939, 960, 990, 1015, 1049, 1081, 1133, 1147, 1170, 1185, 1189, 1213, 1238, 1248, 1283, 1296, 1334, 1336, 1351, 1381, 1390, 1475, 1480, 1497, 1503, 1507, 1514, 1784, 1810, 2177, 3023, 3054, 3056, 3065, 3068, 3072, 3100, 3115, 3127, 3152, 3184, 3463
Zero-point energy: 127.1 kcal/mol
Entropy at 298.15 K (vibrations below 60 cm^-1 counted as 60): 479.1 J/(mol K)
Rotational constants (GHz): 1.606, 0.465, 0.424

## C#CC[C@H]1CC[C@@H](C(=O)OC)C1=O, C10H12O3

Vibrational wavenumbers, cm⁻¹: 15, 33, 70, 105, 119, 153, 155, 195, 229, 239, 314, 338, 348, 369, 447, 525, 559, 614, 630, 647, 655, 730, 767, 828, 847, 892, 926, 945, 972, 988, 1013, 1048, 1081, 1112, 1147, 1169, 1186, 1202, 1211, 1231, 1246, 1266, 1290, 1329, 1348, 1354, 1370, 1387, 1480, 1484, 1497, 1503, 1507, 1516, 1782, 1806, 2176, 3044, 3054, 3069, 3069, 3074, 3090, 3102, 3115, 3128, 3153, 3185, 3463
Zero-point energy: 127.1 kcal/mol
Entropy at 298.15 K (vibrations below 60 cm^-1 counted as 60): 477.3 J/(mol K)
Rotational constants (GHz): 1.843, 0.418, 0.411

## C=C[C@H]1O[C@@]1(C=O)/N=C/c1nc(C(=O)NCOC)no1, C11H12N4O5

Vibrational wavenumbers, cm⁻¹: 17, 21, 42, 49, 58, 83, 87, 111, 115, 121, 149, 180, 185, 205, 225, 231, 267, 278, 316, 340, 368, 395, 433, 473, 501, 529, 551, 608, 619, 655, 669, 708, 744, 752, 803, 811, 820, 867, 927, 948, 967, 973, 991, 1007, 1008, 1022, 1024, 1045, 1065, 1099, 1111, 1117, 1174, 1184, 1220, 1228, 1248, 1302, 1321, 1342, 1347, 1352, 1403, 1416, 1423, 1434, 1460, 1482, 1499, 1500, 1507, 1516, 1575, 1599, 1688, 1704, 1776, 1787, 2991, 3021, 3064, 3087, 3130, 3142, 3147, 3153, 3160, 3177, 3256, 3617
Zero-point energy: 148.8 kcal/mol
Entropy at 298.15 K (vibrations below 60 cm^-1 counted as 60): 610.1 J/(mol K)
Rotational constants (GHz): 0.971, 0.116, 0.110

## C=C[C@H]1O[C@@]1(C=O)/N=C\c1nc(C(=O)NCOC)no1, C11H12N4O5

Vibrational wavenumbers, cm⁻¹: 19, 26, 33, 49, 61, 67, 88, 102, 115, 136, 150, 170, 197, 215, 228, 249, 294, 310, 347, 365, 370, 399, 423, 471, 491, 504, 534, 584, 609, 630, 656, 703, 744, 770, 807, 810, 843, 872, 902, 948, 949, 952, 972, 986, 1010, 1017, 1029, 1038, 1078, 1097, 1118, 1174, 1184, 1184, 1224, 1240, 1243, 1252, 1301, 1308, 1350, 1377, 1402, 1414, 1431, 1441, 1482, 1484, 1499, 1501, 1502, 1515, 1578, 1607, 1686, 1690, 1772, 1784, 2973, 3021, 3064, 3088, 3132, 3142, 3149, 3155, 3157, 3186, 3247, 3615
Zero-point energy: 148.8 kcal/mol
Entropy at 298.15 K (vibrations below 60 cm^-1 counted as 60): 606.7 J/(mol K)
Rotational constants (GHz): 0.607, 0.185, 0.180

## O=CC1(/C=N/[C@]2(F)CCC[C@H](CCO)N2)CC1, C12H19FN2O2

Vibrational wavenumbers, cm⁻¹: 22, 41, 49, 76, 87, 109, 131, 144, 175, 211, 243, 260, 284, 304, 306, 317, 340, 392, 406, 434, 481, 499, 523, 549, 589, 622, 634, 710, 747, 790, 799, 808, 814, 835, 862, 889, 925, 933, 948, 961, 971, 994, 1021, 1024, 1041, 1051, 1053, 1066, 1078, 1103, 1123, 1135, 1157, 1165, 1184, 1214, 1222, 1251, 1281, 1295, 1298, 1310, 1345, 1346, 1373, 1385, 1388, 1392, 1403, 1406, 1425, 1430, 1459, 1461, 1475, 1479, 1490, 1497, 1504, 1510, 1531, 1721, 1756, 2989, 3007, 3018, 3027, 3040, 3049, 3065, 3074, 3074, 3087, 3090, 3099, 3120, 3148, 3149, 3244, 3255, 3510, 3715
Zero-point energy: 192.7 kcal/mol
Entropy at 298.15 K (vibrations below 60 cm^-1 counted as 60): 548.3 J/(mol K)
Rotational constants (GHz): 0.817, 0.231, 0.204